**Computed reaction enthalpies from bond strengths (isolated molecules, 298.15 K, bond dissociation enthalpies in kcal/mol, from a machine-learned potential, ±0.5 kcal/mol)**

CN(C)CC(=O)SCO + methane (C) -> CSCO + CN(C)CC=O; broken S-C in CN(C)CC(=O)SCO 76.1, C-H in methane (C) 104.7; formed S-C in CSCO 74.3, C-H in CN(C)CC=O 87.7; ΔH 180.8 - 162.0 = 18.8 kcal/mol